Reaction enthalpies from bond strengths (calculated, gas phase, 298.15 K, bond dissociation enthalpies in kJ/mol, ±3 kJ/mol)

CCCNC(=O)c1cccc(C#N)c1 + O (water) → N#Cc1cccc(C(=O)NCCCO)c1 + [H][H] (hydrogen): ΔH 81.6 kJ/mol
  broken: C-H in CCCNC(=O)c1cccc(C#N)c1 425.1, O-H in O (water) 496.4
  formed: C-O in N#Cc1cccc(C(=O)NCCCO)c1 404.5, H-H in [H][H] (hydrogen) 435.4